Computed electron affinities of radicals (gas phase, 298.15 K, ±0.5 kcal/mol)

| radical | anion | electron affinity (kcal/mol) |
| --- | --- | --- |
| C#CC1CCC(=O)[C](O)C1 | C#CC1CCC(=O)[C-](O)C1 | 34.1 |
| C#CC1C[CH]C(=O)C(O)C1 | C#CC1C[CH-]C(=O)C(O)C1 | 51.8 |
| C#CC1CCC(=O)C([O])C1 | C#CC1CCC(=O)C([O-])C1 | 59.9 |
| [C]#CC1CCC(=O)C(O)C1 | [C-]#CC1CCC(=O)C(O)C1 | 79.7 |